Bond dissociation enthalpies, computed (gas phase, 298.15 K, machine-learned potential, ±2 kJ/mol)

CC1SCC1CCO

{"bond": "O-H", "radicals_formed": "CC1SCC1CC[O] + [H] (hydrogen atom)", "bond_dissociation_enthalpy_kj_per_mol": 439.6}
{"bond": "C-H", "radicals_formed": "[CH2]C1SCC1CCO + [H] (hydrogen atom)", "bond_dissociation_enthalpy_kj_per_mol": 421.4}
{"bond": "C-H", "radicals_formed": "CC1SCC1[CH]CO + [H] (hydrogen atom)", "bond_dissociation_enthalpy_kj_per_mol": 414.9}
{"bond": "C-H", "radicals_formed": "CC1SC[C]1CCO + [H] (hydrogen atom)", "bond_dissociation_enthalpy_kj_per_mol": 410.8}
{"bond": "C-H", "radicals_formed": "CC1SCC1C[CH]O + [H] (hydrogen atom)", "bond_dissociation_enthalpy_kj_per_mol": 397.1}
{"bond": "C-O", "radicals_formed": "[CH2]CC1CSC1C + [OH] (hydroxyl radical)", "bond_dissociation_enthalpy_kj_per_mol": 393.8}
{"bond": "C-H", "radicals_formed": "CC1S[CH]C1CCO + [H] (hydrogen atom)", "bond_dissociation_enthalpy_kj_per_mol": 390.2}
{"bond": "C-H", "radicals_formed": "C[C]1SCC1CCO + [H] (hydrogen atom)", "bond_dissociation_enthalpy_kj_per_mol": 386.6}
{"bond": "C-C", "radicals_formed": "CC1[CH]CS1 + [CH2]CO", "bond_dissociation_enthalpy_kj_per_mol": 378.1}
{"bond": "C-C", "radicals_formed": "[CH2]C1CSC1C + [CH2]O", "bond_dissociation_enthalpy_kj_per_mol": 359.6}
{"bond": "C-C", "radicals_formed": "[CH3] (methyl radical) + OCCC1[CH]SC1", "bond_dissociation_enthalpy_kj_per_mol": 355.3}

CC1SCCCC1NN

{"bond": "C-H", "radicals_formed": "[CH2]C1SCCCC1NN + [H] (hydrogen atom)", "bond_dissociation_enthalpy_kj_per_mol": 421.6}
{"bond": "C-H", "radicals_formed": "CC1SCC[CH]C1NN + [H] (hydrogen atom)", "bond_dissociation_enthalpy_kj_per_mol": 416.1}
{"bond": "C-H", "radicals_formed": "CC1SC[CH]CC1NN + [H] (hydrogen atom)", "bond_dissociation_enthalpy_kj_per_mol": 408.4}
{"bond": "C-H", "radicals_formed": "CC1S[CH]CCC1NN + [H] (hydrogen atom)", "bond_dissociation_enthalpy_kj_per_mol": 390.6}
{"bond": "C-H", "radicals_formed": "CC1SCCC[C]1NN + [H] (hydrogen atom)", "bond_dissociation_enthalpy_kj_per_mol": 388.3}
{"bond": "C-H", "radicals_formed": "C[C]1SCCCC1NN + [H] (hydrogen atom)", "bond_dissociation_enthalpy_kj_per_mol": 388.0}
{"bond": "C-C", "radicals_formed": "[CH3] (methyl radical) + NNC1[CH]SCCC1", "bond_dissociation_enthalpy_kj_per_mol": 350.1}
{"bond": "N-H", "radicals_formed": "CC1SCCCC1N[NH] + [H] (hydrogen atom)", "bond_dissociation_enthalpy_kj_per_mol": 336.2}
{"bond": "N-H", "radicals_formed": "CC1SCCCC1[N]N + [H] (hydrogen atom)", "bond_dissociation_enthalpy_kj_per_mol": 327.9}
{"bond": "C-N", "radicals_formed": "CC1[CH]CCCS1 + [NH]N", "bond_dissociation_enthalpy_kj_per_mol": 273.4}
{"bond": "N-N", "radicals_formed": "CC1SCCCC1[NH] + [NH2] (amino radical)", "bond_dissociation_enthalpy_kj_per_mol": 265.8}

CC1SCCc2ccccc21

{"bond": "C-H", "radicals_formed": "CC1SCCc2c[c]ccc21 + [H] (hydrogen atom)", "bond_dissociation_enthalpy_kj_per_mol": 472.2}
{"bond": "C-H", "radicals_formed": "CC1SCCc2cc[c]cc21 + [H] (hydrogen atom)", "bond_dissociation_enthalpy_kj_per_mol": 471.4}
{"bond": "C-H", "radicals_formed": "CC1SCCc2[c]cccc21 + [H] (hydrogen atom)", "bond_dissociation_enthalpy_kj_per_mol": 469.3}
{"bond": "C-H", "radicals_formed": "CC1SCCc2ccc[c]c21 + [H] (hydrogen atom)", "bond_dissociation_enthalpy_kj_per_mol": 469.0}
{"bond": "C-H", "radicals_formed": "[CH2]C1SCCc2ccccc21 + [H] (hydrogen atom)", "bond_dissociation_enthalpy_kj_per_mol": 420.5}
{"bond": "C-H", "radicals_formed": "CC1S[CH]Cc2ccccc21 + [H] (hydrogen atom)", "bond_dissociation_enthalpy_kj_per_mol": 381.2}
{"bond": "C-H", "radicals_formed": "CC1SC[CH]c2ccccc21 + [H] (hydrogen atom)", "bond_dissociation_enthalpy_kj_per_mol": 362.9}
{"bond": "C-H", "radicals_formed": "C[C]1SCCc2ccccc21 + [H] (hydrogen atom)", "bond_dissociation_enthalpy_kj_per_mol": 330.5}
{"bond": "C-C", "radicals_formed": "[CH3] (methyl radical) + [CH]1SCCc2ccccc21", "bond_dissociation_enthalpy_kj_per_mol": 290.1}

CC1c2ccccc2CC(S)NC1NC(=O)c1nccnn1

{"bond": "C-H", "radicals_formed": "CC1c2cc[c]cc2CC(S)NC1NC(=O)c1nccnn1 + [H] (hydrogen atom)", "bond_dissociation_enthalpy_kj_per_mol": 476.3}
{"bond": "C-H", "radicals_formed": "CC1c2c[c]ccc2CC(S)NC1NC(=O)c1nccnn1 + [H] (hydrogen atom)", "bond_dissociation_enthalpy_kj_per_mol": 475.8}
{"bond": "C-H", "radicals_formed": "CC1c2ccc[c]c2CC(S)NC1NC(=O)c1nccnn1 + [H] (hydrogen atom)", "bond_dissociation_enthalpy_kj_per_mol": 474.9}
{"bond": "N-H", "radicals_formed": "CC1c2ccccc2CC(S)NC1[N]C(=O)c1nccnn1 + [H] (hydrogen atom)", "bond_dissociation_enthalpy_kj_per_mol": 472.7}
{"bond": "C-H", "radicals_formed": "CC1c2[c]cccc2CC(S)NC1NC(=O)c1nccnn1 + [H] (hydrogen atom)", "bond_dissociation_enthalpy_kj_per_mol": 470.4}
{"bond": "C-H", "radicals_formed": "CC1c2ccccc2CC(S)NC1NC(=O)c1nc[c]nn1 + [H] (hydrogen atom)", "bond_dissociation_enthalpy_kj_per_mol": 462.5}
{"bond": "C-H", "radicals_formed": "CC1c2ccccc2CC(S)NC1NC(=O)c1n[c]cnn1 + [H] (hydrogen atom)", "bond_dissociation_enthalpy_kj_per_mol": 445.8}
{"bond": "C-N", "radicals_formed": "CC1c2ccccc2CC(S)NC1[NH] + O=[C]c1nccnn1", "bond_dissociation_enthalpy_kj_per_mol": 438.7}
{"bond": "C-H", "radicals_formed": "[CH2]C1c2ccccc2CC(S)NC1NC(=O)c1nccnn1 + [H] (hydrogen atom)", "bond_dissociation_enthalpy_kj_per_mol": 431.0}
{"bond": "C-N", "radicals_formed": "CC1[CH]NC(S)Cc2ccccc21 + [NH]C(=O)c1nccnn1", "bond_dissociation_enthalpy_kj_per_mol": 415.2}
{"bond": "N-H", "radicals_formed": "CC1c2ccccc2CC(S)[N]C1NC(=O)c1nccnn1 + [H] (hydrogen atom)", "bond_dissociation_enthalpy_kj_per_mol": 413.0}
{"bond": "C-C", "radicals_formed": "CC1c2ccccc2CC(S)NC1N[C]=O + [c]1nccnn1", "bond_dissociation_enthalpy_kj_per_mol": 410.2}
{"bond": "C-H", "radicals_formed": "CC1c2ccccc2[CH]C(S)NC1NC(=O)c1nccnn1 + [H] (hydrogen atom)", "bond_dissociation_enthalpy_kj_per_mol": 396.4}
{"bond": "C-H", "radicals_formed": "C[C]1c2ccccc2CC(S)NC1NC(=O)c1nccnn1 + [H] (hydrogen atom)", "bond_dissociation_enthalpy_kj_per_mol": 394.1}
{"bond": "C-H", "radicals_formed": "CC1c2ccccc2C[C](S)NC1NC(=O)c1nccnn1 + [H] (hydrogen atom)", "bond_dissociation_enthalpy_kj_per_mol": 377.8}
{"bond": "S-H", "radicals_formed": "CC1c2ccccc2CC([S])NC1NC(=O)c1nccnn1 + [H] (hydrogen atom)", "bond_dissociation_enthalpy_kj_per_mol": 368.5}
{"bond": "C-H", "radicals_formed": "CC1[C](NC(=O)c2nccnn2)NC(S)Cc2ccccc21 + [H] (hydrogen atom)", "bond_dissociation_enthalpy_kj_per_mol": 360.6}
{"bond": "C-C", "radicals_formed": "[CH3] (methyl radical) + O=C(NC1[CH]c2ccccc2CC(S)N1)c1nccnn1", "bond_dissociation_enthalpy_kj_per_mol": 345.7}
{"bond": "C-S", "radicals_formed": "CC1c2ccccc2C[CH]NC1NC(=O)c1nccnn1 + [SH] (sulfanyl radical)", "bond_dissociation_enthalpy_kj_per_mol": 295.1}

CC1c2n[nH]nc2OC1(C)Cl

{"bond": "C-H", "radicals_formed": "[CH2]C1(Cl)Oc2n[nH]nc2C1C + [H] (hydrogen atom)", "bond_dissociation_enthalpy_kj_per_mol": 429.6}
{"bond": "C-H", "radicals_formed": "[CH2]C1c2n[nH]nc2OC1(C)Cl + [H] (hydrogen atom)", "bond_dissociation_enthalpy_kj_per_mol": 428.0}
{"bond": "N-H", "radicals_formed": "CC1C2=N[N]N=C2OC1(C)Cl + [H] (hydrogen atom)", "bond_dissociation_enthalpy_kj_per_mol": 414.4}
{"bond": "C-C", "radicals_formed": "CC1[C](Cl)Oc2n[nH]nc21 + [CH3] (methyl radical)", "bond_dissociation_enthalpy_kj_per_mol": 374.8}
{"bond": "C-H", "radicals_formed": "C[C]1c2n[nH]nc2OC1(C)Cl + [H] (hydrogen atom)", "bond_dissociation_enthalpy_kj_per_mol": 352.4}
{"bond": "C-Cl", "radicals_formed": "C[C]1Oc2n[nH]nc2C1C + [Cl] (chlorine atom)", "bond_dissociation_enthalpy_kj_per_mol": 339.7}
{"bond": "C-C", "radicals_formed": "[CH3] (methyl radical) + CC1(Cl)[CH]c2n[nH]nc2O1", "bond_dissociation_enthalpy_kj_per_mol": 325.0}

CC=C(NN)C1CN1

{"bond": "C-H", "radicals_formed": "C[C]=C(NN)C1CN1 + [H] (hydrogen atom)", "bond_dissociation_enthalpy_kj_per_mol": 456.4}
{"bond": "C-H", "radicals_formed": "CC=C(NN)C1[CH]N1 + [H] (hydrogen atom)", "bond_dissociation_enthalpy_kj_per_mol": 443.6}
{"bond": "C-C", "radicals_formed": "CC=[C]NN + [CH]1CN1", "bond_dissociation_enthalpy_kj_per_mol": 441.3}
{"bond": "C-C", "radicals_formed": "[CH3] (methyl radical) + [CH]=C(NN)C1CN1", "bond_dissociation_enthalpy_kj_per_mol": 421.1}
{"bond": "C-H", "radicals_formed": "CC=C(NN)[C]1CN1 + [H] (hydrogen atom)", "bond_dissociation_enthalpy_kj_per_mol": 411.3}
{"bond": "N-H", "radicals_formed": "CC=C(NN)C1C[N]1 + [H] (hydrogen atom)", "bond_dissociation_enthalpy_kj_per_mol": 399.8}
{"bond": "C-H", "radicals_formed": "[CH2]C=C(NN)C1CN1 + [H] (hydrogen atom)", "bond_dissociation_enthalpy_kj_per_mol": 350.7}
{"bond": "C-N", "radicals_formed": "CC=[C]C1CN1 + [NH]N", "bond_dissociation_enthalpy_kj_per_mol": 339.8}
{"bond": "N-H", "radicals_formed": "CC=C(N[NH])C1CN1 + [H] (hydrogen atom)", "bond_dissociation_enthalpy_kj_per_mol": 334.6}
{"bond": "N-H", "radicals_formed": "CC=C([N]N)C1CN1 + [H] (hydrogen atom)", "bond_dissociation_enthalpy_kj_per_mol": 312.3}
{"bond": "N-N", "radicals_formed": "CC=C([NH])C1CN1 + [NH2] (amino radical)", "bond_dissociation_enthalpy_kj_per_mol": 206.5}

CC=C(c1n[nH]c(C(C)(C)C(=O)O)n1)C(CO)(OC)C(C)=O

{"bond": "C-C", "radicals_formed": "CC=[C]C(CO)(OC)C(C)=O + CC(C)(C(=O)O)c1n[c]n[nH]1", "bond_dissociation_enthalpy_kj_per_mol": 509.1}
{"bond": "O-H", "radicals_formed": "CC=C(c1n[nH]c(C(C)(C)C([O])=O)n1)C(CO)(OC)C(C)=O + [H] (hydrogen atom)", "bond_dissociation_enthalpy_kj_per_mol": 466.2}
{"bond": "C-O", "radicals_formed": "CC=C(c1n[nH]c(C(C)(C)[C]=O)n1)C(CO)(OC)C(C)=O + [OH] (hydroxyl radical)", "bond_dissociation_enthalpy_kj_per_mol": 460.8}
{"bond": "C-H", "radicals_formed": "C[C]=C(c1n[nH]c(C(C)(C)C(=O)O)n1)C(CO)(OC)C(C)=O + [H] (hydrogen atom)", "bond_dissociation_enthalpy_kj_per_mol": 453.2}
{"bond": "O-H", "radicals_formed": "CC=C(c1n[nH]c(C(C)(C)C(=O)O)n1)C(C[O])(OC)C(C)=O + [H] (hydrogen atom)", "bond_dissociation_enthalpy_kj_per_mol": 452.9}
{"bond": "N-H", "radicals_formed": "CC=C(C1=N[N]C(C(C)(C)C(=O)O)=N1)C(CO)(OC)C(C)=O + [H] (hydrogen atom)", "bond_dissociation_enthalpy_kj_per_mol": 432.2}
{"bond": "C-H", "radicals_formed": "[CH2]C(C)(C(=O)O)c1nc(C(=CC)C(CO)(OC)C(C)=O)n[nH]1 + [H] (hydrogen atom)", "bond_dissociation_enthalpy_kj_per_mol": 431.7}
{"bond": "C-C", "radicals_formed": "CC=C(c1n[c][nH]n1)C(CO)(OC)C(C)=O + C[C](C)C(=O)O", "bond_dissociation_enthalpy_kj_per_mol": 430.7}
{"bond": "C-C", "radicals_formed": "[CH3] (methyl radical) + [CH]=C(c1n[nH]c(C(C)(C)C(=O)O)n1)C(CO)(OC)C(C)=O", "bond_dissociation_enthalpy_kj_per_mol": 429.5}
{"bond": "C-H", "radicals_formed": "[CH2]OC(CO)(C(C)=O)C(=CC)c1n[nH]c(C(C)(C)C(=O)O)n1 + [H] (hydrogen atom)", "bond_dissociation_enthalpy_kj_per_mol": 411.2}
{"bond": "C-H", "radicals_formed": "[CH2]C(=O)C(CO)(OC)C(=CC)c1n[nH]c(C(C)(C)C(=O)O)n1 + [H] (hydrogen atom)", "bond_dissociation_enthalpy_kj_per_mol": 402.1}
{"bond": "C-O", "radicals_formed": "[CH2]C(OC)(C(C)=O)C(=CC)c1n[nH]c(C(C)(C)C(=O)O)n1 + [OH] (hydroxyl radical)", "bond_dissociation_enthalpy_kj_per_mol": 401.4}
{"bond": "C-H", "radicals_formed": "CC=C(c1n[nH]c(C(C)(C)C(=O)O)n1)C([CH]O)(OC)C(C)=O + [H] (hydrogen atom)", "bond_dissociation_enthalpy_kj_per_mol": 385.4}
{"bond": "C-C", "radicals_formed": "CC=C(c1n[nH]c(C(C)(C)C(=O)O)n1)C([C]=O)(CO)OC + [CH3] (methyl radical)", "bond_dissociation_enthalpy_kj_per_mol": 358.8}
{"bond": "C-H", "radicals_formed": "[CH2]C=C(c1n[nH]c(C(C)(C)C(=O)O)n1)C(CO)(OC)C(C)=O + [H] (hydrogen atom)", "bond_dissociation_enthalpy_kj_per_mol": 358.6}
{"bond": "C-C", "radicals_formed": "CC=[C]c1n[nH]c(C(C)(C)C(=O)O)n1 + CO[C](CO)C(C)=O", "bond_dissociation_enthalpy_kj_per_mol": 348.3}
{"bond": "C-O", "radicals_formed": "CC=C(c1n[nH]c(C(C)(C)C(=O)O)n1)C([O])(CO)C(C)=O + [CH3] (methyl radical)", "bond_dissociation_enthalpy_kj_per_mol": 336.7}
{"bond": "C-C", "radicals_formed": "CC=C(c1n[nH]c([C](C)C)n1)C(CO)(OC)C(C)=O + O=[C]O", "bond_dissociation_enthalpy_kj_per_mol": 336.0}
{"bond": "C-C", "radicals_formed": "CC=C(c1n[nH]c([C](C)C(=O)O)n1)C(CO)(OC)C(C)=O + [CH3] (methyl radical)", "bond_dissociation_enthalpy_kj_per_mol": 299.8}
{"bond": "C-O", "radicals_formed": "CC=C([C](CO)C(C)=O)c1n[nH]c(C(C)(C)C(=O)O)n1 + C[O] (methoxy radical)", "bond_dissociation_enthalpy_kj_per_mol": 293.6}
{"bond": "C-C", "radicals_formed": "CC=C([C](OC)C(C)=O)c1n[nH]c(C(C)(C)C(=O)O)n1 + [CH2]O", "bond_dissociation_enthalpy_kj_per_mol": 289.7}
{"bond": "C-C", "radicals_formed": "CC=C([C](CO)OC)c1n[nH]c(C(C)(C)C(=O)O)n1 + C[C]=O (acetyl radical)", "bond_dissociation_enthalpy_kj_per_mol": 278.4}